Calculated tautomers (gas phase, 298.15 K, ±1.9 kJ/mol)

tautomer A: tautomer B; ΔH (A to B) (kJ/mol); ΔG (A to B) (kJ/mol)
O=C1CC([N+](=O)[O-])C(=O)O1: O=C1CC(=[N+]([O-])O)C(=O)O1; 14; 17
O=C1CC([N+](=O)[O-])C(=O)O1: O=C1CC([N+](=O)[O-])=C(O)O1; 33; 37
O=C1CC([N+](=O)[O-])C(=O)O1: O=C1OC(O)=CC1[N+](=O)[O-]; 79; 78
O=C1CC([N+](=O)[O-])C(=O)O1: O=C1OC(O)=CC1=[N+]([O-])O; 82; 85